Computed positions (Å), a relaxed molecule. Atoms in no particular order

C1: at (-0.521, 0.581, 0.660)
H2: at (0.437, -2.977, 1.171)
H3: at (-0.969, 0.879, -1.430)
N4: at (1.039, 0.284, -1.030)
H5: at (0.081, 2.151, -0.759)
S6: at (-0.405, -2.071, 1.683)
H7: at (1.179, 0.123, -2.017)
N8: at (0.858, -0.975, -0.413)
C9: at (-0.156, 1.092, -0.730)
C10: at (0.018, -0.822, 0.540)
H11: at (-1.584, 0.621, 0.881)
H12: at (0.023, 1.112, 1.445)

Bonds of each atom but hydrogen, with their lengths:
C1: C9 1.525, C10 1.508, H11 1.086, H12 1.093
N4: H7 1.010, N8 1.414, C9 1.473
S6: H2 1.339, C10 1.745
N8: N4 1.414, C10 1.280
C9: C1 1.525, H3 1.094, N4 1.473, H5 1.086
C10: C1 1.508, S6 1.745, N8 1.280

Double bond: N8=C10

SMILES: SC1=NNCC1

Atoms in the order of the SMILES: S6, C10, N8, N4, C9, C1